**Vibrations (computed, isolated molecules, harmonic)**

**CC(=O)N[C@@H]1CCCC[C@H](/C(C)=N\c2ccc3c[nH]nc3c2)CC1, C19H26N4O**

Harmonic vibrations (cm^-1): 5, 17, 28, 36, 48, 57, 79, 90, 92, 134, 145, 159, 179, 204, 226, 229, 244, 268, 290, 302, 340, 354, 366, 373, 384, 401, 429, 446, 460, 481, 501, 556, 570, 573, 594, 606, 626, 634, 650, 667, 690, 739, 746, 761, 785, 795, 809, 825, 837, 846, 865, 886, 895, 904, 947, 959, 965, 968, 972, 998, 1014, 1020, 1046, 1053, 1059, 1062, 1070, 1097, 1117, 1129, 1142, 1143, 1150, 1170, 1188, 1214, 1219, 1236, 1256, 1262, 1280, 1284, 1293, 1296, 1314, 1319, 1336, 1346, 1348, 1372, 1382, 1387, 1395, 1397, 1401, 1405, 1408, 1412, 1421, 1424, 1480, 1481, 1487, 1488, 1491, 1492, 1495, 1497, 1498, 1509, 1514, 1528, 1536, 1543, 1593, 1681, 1708, 1740, 3017, 3023, 3025, 3026, 3041, 3045, 3048, 3051, 3056, 3061, 3063, 3068, 3071, 3077, 3094, 3105, 3113, 3140, 3147, 3155, 3183, 3200, 3201, 3270, 3649, 3672
Zero-point energy: 1132 kJ/mol
Entropy at 298.15 K (vibrations below 60 cm^-1 counted as 60): 664.6 J/(mol K)
Rotational constants (GHz): 0.359, 0.118, 0.110

**CC(=O)N[C@@H]1CCCC[C@@H](C)CC1, C11H21NO**

Harmonic vibrations (cm^-1): 41, 52, 62, 76, 92, 173, 200, 232, 245, 269, 278, 320, 329, 347, 387, 391, 420, 447, 476, 548, 585, 634, 662, 706, 784, 809, 813, 894, 908, 928, 956, 975, 996, 1009, 1026, 1047, 1058, 1068, 1084, 1126, 1128, 1136, 1154, 1169, 1217, 1231, 1248, 1262, 1272, 1303, 1322, 1335, 1343, 1357, 1378, 1381, 1398, 1400, 1404, 1407, 1409, 1416, 1422, 1479, 1483, 1489, 1494, 1495, 1498, 1504, 1512, 1513, 1527, 1546, 1739, 3000, 3008, 3020, 3026, 3027, 3034, 3037, 3046, 3051, 3056, 3059, 3067, 3073, 3075, 3092, 3095, 3102, 3106, 3140, 3148, 3648
Zero-point energy: 818 kJ/mol
Entropy at 298.15 K (vibrations below 60 cm^-1 counted as 60): 495.0 J/(mol K)
Rotational constants (GHz): 1.595, 0.400, 0.355

**CC(=O)N[C@@H]1CCCC[C@H](C)CC1, C11H21NO**

Harmonic vibrations (cm^-1): 44, 51, 65, 80, 105, 174, 197, 222, 231, 249, 272, 310, 339, 371, 390, 393, 425, 430, 504, 540, 562, 633, 658, 731, 794, 801, 830, 896, 903, 925, 961, 967, 1000, 1005, 1019, 1048, 1059, 1062, 1085, 1128, 1135, 1142, 1150, 1165, 1200, 1227, 1248, 1266, 1277, 1297, 1315, 1340, 1346, 1352, 1371, 1380, 1390, 1396, 1403, 1406, 1412, 1416, 1421, 1480, 1483, 1489, 1494, 1495, 1496, 1506, 1507, 1513, 1530, 1547, 1740, 3009, 3011, 3016, 3025, 3026, 3032, 3044, 3047, 3053, 3055, 3056, 3064, 3072, 3082, 3093, 3099, 3102, 3110, 3140, 3147, 3648
Zero-point energy: 818 kJ/mol
Entropy at 298.15 K (vibrations below 60 cm^-1 counted as 60): 494.4 J/(mol K)
Rotational constants (GHz): 1.349, 0.428, 0.366

**CC(=O)N[C@@H]1CCCC[C@@H](C=O)[C@@H]1CO, C11H19NO3**

Harmonic vibrations (cm^-1): 48, 63, 70, 76, 99, 103, 160, 197, 206, 216, 235, 254, 265, 320, 338, 360, 429, 446, 465, 490, 539, 605, 622, 642, 657, 690, 702, 797, 829, 830, 865, 897, 934, 966, 969, 984, 1000, 1012, 1027, 1047, 1063, 1079, 1096, 1119, 1138, 1152, 1181, 1210, 1214, 1243, 1270, 1288, 1293, 1301, 1320, 1326, 1367, 1370, 1388, 1392, 1396, 1400, 1406, 1412, 1415, 1440, 1456, 1479, 1488, 1494, 1498, 1504, 1512, 1515, 1560, 1717, 1775, 2910, 3001, 3015, 3021, 3030, 3034, 3040, 3046, 3057, 3062, 3063, 3070, 3078, 3083, 3100, 3144, 3147, 3654, 3680
Zero-point energy: 783 kJ/mol
Entropy at 298.15 K (vibrations below 60 cm^-1 counted as 60): 518.9 J/(mol K)
Rotational constants (GHz): 0.799, 0.500, 0.381

**CC(=O)N[C@@H]1CCCC[C@H](C=O)[C@H]1CO, C11H19NO3**

Harmonic vibrations (cm^-1): 46, 57, 64, 88, 90, 127, 132, 176, 198, 239, 256, 275, 300, 322, 327, 381, 408, 432, 467, 495, 503, 537, 631, 645, 656, 665, 696, 769, 815, 833, 882, 924, 940, 960, 967, 1006, 1014, 1032, 1048, 1058, 1062, 1086, 1113, 1127, 1129, 1152, 1168, 1203, 1223, 1250, 1262, 1277, 1285, 1309, 1332, 1336, 1350, 1362, 1379, 1393, 1398, 1400, 1407, 1409, 1414, 1426, 1470, 1479, 1488, 1494, 1495, 1502, 1512, 1528, 1558, 1720, 1763, 2993, 3001, 3006, 3019, 3025, 3034, 3037, 3042, 3059, 3059, 3072, 3076, 3080, 3080, 3097, 3145, 3149, 3634, 3643
Zero-point energy: 783 kJ/mol
Entropy at 298.15 K (vibrations below 60 cm^-1 counted as 60): 519.7 J/(mol K)
Rotational constants (GHz): 0.885, 0.434, 0.317

**CC(=O)N[C@@H]1CCCC[C@H](NCc2cc3ccncc3cn2)CC1, C19H26N4O**

Harmonic vibrations (cm^-1): 12, 19, 34, 40, 50, 65, 68, 93, 126, 147, 164, 181, 198, 216, 233, 245, 277, 306, 309, 328, 354, 381, 390, 399, 403, 428, 457, 462, 465, 499, 511, 533, 545, 584, 596, 618, 652, 655, 706, 757, 767, 798, 801, 813, 816, 828, 840, 854, 866, 898, 906, 913, 936, 949, 963, 966, 971, 980, 992, 1000, 1014, 1037, 1048, 1053, 1059, 1080, 1104, 1109, 1133, 1145, 1158, 1161, 1162, 1179, 1188, 1223, 1236, 1248, 1267, 1273, 1281, 1288, 1291, 1302, 1309, 1342, 1350, 1356, 1360, 1360, 1376, 1376, 1380, 1396, 1401, 1404, 1412, 1415, 1416, 1424, 1439, 1479, 1482, 1485, 1486, 1492, 1492, 1494, 1498, 1508, 1514, 1521, 1526, 1544, 1609, 1628, 1673, 1738, 2984, 3011, 3020, 3020, 3028, 3032, 3047, 3056, 3056, 3059, 3061, 3065, 3069, 3070, 3078, 3101, 3105, 3136, 3146, 3151, 3152, 3177, 3185, 3202, 3505, 3650
Zero-point energy: 1138 kJ/mol
Entropy at 298.15 K (vibrations below 60 cm^-1 counted as 60): 648.3 J/(mol K)
Rotational constants (GHz): 0.297, 0.150, 0.117